## Bonds broken and formed, calculated (isolated molecules, 298.15 K, bond dissociation enthalpies in kJ/mol, machine-learned potential, ±2 kJ/mol)

CC(C)C1CCOCC1 + hydrogen ([H][H]) -> propane (CCC) + C1CCOCC1: ΔH -31 kJ/mol
  broken: C-C in CC(C)C1CCOCC1 360, H-H in hydrogen ([H][H]) 435
  formed: C-H in propane (CCC) 412, C-H in C1CCOCC1 414

C#CCC=CCC#CC + ammonia (N) -> C#CCC=CCN + propyne (C#CC): ΔH 53 kJ/mol
  broken: C-C in C#CCC=CCC#CC 460, N-H in ammonia (N) 449
  formed: C-N in C#CCC=CCN 298, C-H in propyne (C#CC) 558